## Heats of reaction, calculated (gas phase, 298.15 K, from a machine-learned potential, ±3 kJ/mol)

reaction: ΔH (kJ/mol); ΔG (kJ/mol)
C=CC(CCl)NC=Cc1ccc(OC)cc1 + nitric acid, O[N+](=O)[O-] ⇌ C=CC(CCl)NC=Cc1ccc(OC)cc1[N+](=O)[O-] + water, O: -119.5; -109.2
C=CC(CCl)NC=Cc1ccc(OC)cc1 + bromine, BrBr ⇌ C=CC(CCl)NC(Br)C(Br)c1ccc(OC)cc1: -116.5; -65.9
C=CC(CCl)NC=Cc1ccc(OC)cc1 + chlorine, ClCl ⇌ C=CC(CCl)NC=Cc1ccc(OC)cc1Cl + hydrogen chloride, Cl: -124.4; -120.4
C=CC(CCl)NC=Cc1ccc(OC)cc1 + methane, C ⇌ ethylene, C=C + COc1ccc(C=CNC(C)CCl)cc1: 16.5; 13.7
C=CC(CF)NC=CC#N + 1,3-butadiene, C=CC=C ⇌ C=CC(CF)NC1CC=CCC1C#N: -130.5; -66.8
C=CC(CF)NC=CC#N + water, O ⇌ N#CC=CNC(CF)CCO: -36.0; 11.8
C=CC(CF)NC=CC#N + chlorine, ClCl ⇌ C=CC(NC=CC#N)C(F)Cl + hydrogen chloride, Cl: -126.7; -122.5
C=CC(CF)NC=CC#N + methane, C ⇌ hydrogen cyanide, C#N + C=CC(CF)NC=CC: 62.3; 59.3
C=CC(CF)NC=CC(=O)O ⇌ C=CNC(C=C)CF + carbon dioxide, O=C=O: 10.9; -34.2
C=CC(CF)NC=CC(=O)O + hydrogen bromide, Br ⇌ O=C(O)C=CNC(CF)CCBr: -63.2; -18.0
C=CC(CF)NC=CC(=O)O + methane, C ⇌ C=CCNC=CC(=O)O + CCF: 13.0; 3.6
C=CC(CF)NC=CC(=O)O + hydrogen chloride, Cl ⇌ O=C(O)C=CNC(CF)CCCl: -61.0; -15.5